## Bonds broken and formed, calculated (gas phase, 298.15 K, bond dissociation enthalpies in kcal/mol, ±0.7 kcal/mol)

N#CCC1C(=O)NC(=O)C1Cc1ccccc1 + hydrogen chloride, Cl → N#CCC1C(=O)NC(=O)C1C(Cl)c1ccccc1 + hydrogen, [H][H]
Broken: C-H in N#CCC1C(=O)NC(=O)C1Cc1ccccc1 90.4, Cl-H in hydrogen chloride, Cl 103.0
Formed: C-Cl in N#CCC1C(=O)NC(=O)C1C(Cl)c1ccccc1 72.9, H-H in hydrogen, [H][H] 104.1
ΔH = 193.4 - 177.0 = 16.4 kcal/mol